## Bonds broken and formed (calculated, gas phase, 298.15 K, bond dissociation enthalpies in kJ/mol, ±3 kJ/mol)

NCCC(=O)Nc1cccc(S)c1 + ClCl → Cl + NCCC(=O)Nc1cc(S)ccc1Cl: ΔH -122.9 kJ/mol
  broken: H-C in NCCC(=O)Nc1cccc(S)c1 476.4, Cl-Cl in ClCl 242.0
  formed: H-Cl in Cl 431.1, C-Cl in NCCC(=O)Nc1cc(S)ccc1Cl 410.2

CC(=O)OC(COC(F)(F)F)c1ccc(C)cc1 + O → Cc1ccc(O)cc1 + CC(=O)OCCOC(F)(F)F: ΔH 47.6 kJ/mol
  broken: C-C in CC(=O)OC(COC(F)(F)F)c1ccc(C)cc1 428.3, O-H in O 496.4
  formed: C-O in Cc1ccc(O)cc1 465.2, C-H in CC(=O)OCCOC(F)(F)F 411.9

CC(C)(C)C=NC(=O)CCCl + CCl → CCCC(=O)N=CC(C)(C)C + ClCl: ΔH 87.6 kJ/mol
  broken: C-Cl in CC(C)(C)C=NC(=O)CCCl 354.6, C-Cl in CCl 349.7
  formed: C-C in CCCC(=O)N=CC(C)(C)C 374.7, Cl-Cl in ClCl 242.0